**Castle cut from silicon, H96Si65, heated, 1.5 ps at each temperature, calculated**

temperature (K): 300, 700, 1100, 1600, 2200
bonds left from before heating: 100%, 100%, 100%, 100%, 99%
pieces: 1, 1, 1, 1, 1
outcome: holds its shape, holds its shape, holds its shape, bends but holds, holds its shape

**Dog cut from gallium nitride, Ga17N17, heated, 1.5 ps at each temperature**

| temperature (K) | bonds left from before heating | pieces | outcome |
| --- | --- | --- | --- |
| 300 | 100% | 1 | bends but holds |
| 700 | 100% | 1 | bends but holds |
| 1100 | 98% | 1 | bends but holds |
| 1600 | 100% | 1 | bends but holds |
| 2200 | 96% | 1 | bends but holds |

Relaxed (Å):
Ga (-1.45, 2.70, 2.21); N (-5.25, -0.35, -4.18); N (-0.62, 0.95, 2.98); N (-2.87, 1.84, 1.51); Ga (-4.30, -1.81, -4.25); Ga (0.54, 0.49, 4.46); Ga (-4.69, 0.61, -2.81); Ga (-1.85, 0.21, 1.79); Ga (-3.33, 1.18, -0.19); N (-3.33, -3.29, -4.32); N (-4.28, 1.76, -1.57); N (-2.36, -0.52, 0.15); Ga (-2.02, -3.02, -3.21); Ga (-0.96, -1.15, -0.81); N (-0.77, -2.62, -2.06); Ga (1.11, -2.35, -1.97); N (2.61, -3.28, -2.37); N (0.86, -0.86, -0.89); Ga (4.03, -2.83, -1.24); Ga (2.29, -0.21, 0.03); N (3.84, -1.23, -0.28); Ga (6.20, -3.42, 0.40); Ga (4.88, -1.10, 1.20); N (5.46, -4.01, -1.07); N (7.39, -1.50, 4.89); N (6.32, -2.27, 1.75); N (2.46, 1.06, 1.31); N (4.85, -0.26, 2.86); Ga (2.73, -4.82, -3.44); Ga (6.22, -1.39, 3.39); Ga (3.32, 0.71, 2.99); N (0.15, 3.65, 2.12); N (2.01, 1.53, 4.03); Ga (1.14, 1.99, 2.29)